Calculated conformers of N[C@H](C(=O)NC[C@@H]1CO1)c1ccncc1 (gas phase, atoms numbered as in the SMILES, hydrogens last, ±0.4 kJ/mol):

conformer: shape | relative energy (kJ/mol)
1: H16-N1-C2-C3 169°; N1-C2-C3-O4 161°; C2-C3-N5-C6 -171°; C3-N5-C6-C7 95°; N5-C6-C7-C8 143° | 0.00
2: H16-N1-C2-C3 168°; N1-C2-C3-O4 161°; C2-C3-N5-C6 -167°; C3-N5-C6-C7 93°; N5-C6-C7-C8 141° | 0.15
3: H16-N1-C2-C3 31°; N1-C2-C3-O4 -29°; C2-C3-N5-C6 166°; C3-N5-C6-C7 -113°; N5-C6-C7-C8 31° | 1.17
4: H16-N1-C2-C3 -148°; N1-C2-C3-O4 18°; C2-C3-N5-C6 176°; C3-N5-C6-C7 -132°; N5-C6-C7-C8 31°; hydrogen bond N1-H···O4 2.12 Å | 1.32
5: H16-N1-C2-C3 38°; N1-C2-C3-O4 -36°; C2-C3-N5-C6 180°; C3-N5-C6-C7 87°; N5-C6-C7-C8 144° | 8.78